Molecules relaxed and distorted, calculated positions (Å). Atoms in the order of the SMILES, hydrogens last

## CC(=O)NC(=O)NCc1ccccc1

1.986 eV higher:
{"atoms": ["C", "C", "O", "N", "C", "O", "N", "C", "C", "C", "C", "C", "C", "C", "H", "H", "H", "H", "H", "H", "H", "H", "H", "H", "H", "H"],
 "positions": [[-0.875, -3.1, 3.21], [-0.621, -1.882, 2.587], [0.794, -1.513, 2.572], [-1.371, -1.057, 2.011], [-1.258, 0.139, 1.267], [-2.266, 0.62, 0.782], [-0.019, 0.648, 1.18], [0.245, 1.809, 0.347], [0.531, 1.443, -1.088], [-0.519, 1.212, -1.977], [-0.255, 0.835, -3.288], [1.058, 0.686, -3.724], [2.109, 0.917, -2.843], [1.843, 1.296, -1.531], [-1.844, -2.975, 3.689], [-0.141, -3.433, 3.937], [-0.968, -3.857, 2.433], [-2.32, -1.387, 2.054], [0.73, 0.09, 1.567], [1.095, 2.334, 0.778], [-0.626, 2.459, 0.406], [-1.537, 1.319, -1.627], [-1.075, 0.658, -3.971], [1.261, 0.393, -4.744], [3.131, 0.806, -3.177], [2.663, 1.478, -0.847]]}

Relaxed:
{"atoms": ["C", "C", "O", "N", "C", "O", "N", "C", "C", "C", "C", "C", "C", "C", "H", "H", "H", "H", "H", "H", "H", "H", "H", "H", "H", "H"],
 "positions": [[-0.875, -3.1, 3.21], [-0.385, -1.82, 2.585], [0.794, -1.513, 2.572], [-1.371, -1.057, 2.011], [-1.258, 0.139, 1.267], [-2.266, 0.62, 0.782], [-0.019, 0.648, 1.18], [0.245, 1.809, 0.347], [0.531, 1.443, -1.088], [-0.519, 1.212, -1.977], [-0.255, 0.835, -3.288], [1.058, 0.686, -3.724], [2.109, 0.917, -2.843], [1.843, 1.296, -1.531], [-1.844, -2.975, 3.689], [-0.141, -3.433, 3.937], [-0.968, -3.857, 2.433], [-2.32, -1.387, 2.054], [0.73, 0.09, 1.567], [1.095, 2.334, 0.778], [-0.626, 2.459, 0.406], [-1.537, 1.319, -1.627], [-1.075, 0.658, -3.971], [1.261, 0.393, -4.744], [3.131, 0.806, -3.177], [2.663, 1.478, -0.847]]}

## C=CN(N)C(=O)O

0.224 eV higher:
{"atoms": ["C", "C", "N", "N", "C", "O", "O", "H", "H", "H", "H", "H", "H"],
 "positions": [[0.158, 1.621, 1.275], [0.295, 0.336, 1.04], [0.021, -0.347, -0.141], [-0.55, 0.351, -1.22], [0.228, -1.711, -0.237], [0.725, -2.399, 0.671], [-0.1, -2.204, -1.44], [-0.248, 2.265, 0.51], [0.438, 1.991, 2.244], [0.729, -0.366, 1.816], [-1.378, 0.813, -0.965], [0.1, 1.051, -1.525], [-0.442, -1.469, -1.946]]}

Relaxed:
{"atoms": ["C", "C", "N", "N", "C", "O", "O", "H", "H", "H", "H", "H", "H"],
 "positions": [[0.162, 1.63, 1.25], [0.332, 0.321, 1.054], [0.012, -0.348, -0.123], [-0.523, 0.33, -1.221], [0.233, -1.72, -0.249], [0.693, -2.386, 0.637], [-0.117, -2.208, -1.439], [-0.245, 2.289, 0.498], [0.439, 2.058, 2.197], [0.739, -0.339, 1.804], [-1.391, 0.774, -0.943], [0.122, 1.058, -1.508], [-0.456, -1.457, -1.956]]}

## N#CCC(=O)/C=C\[C@@H](O)CO

Relaxed:
{"atoms": ["N", "C", "C", "C", "O", "C", "C", "C", "O", "C", "O", "H", "H", "H", "H", "H", "H", "H", "H", "H"],
 "positions": [[3.114, -2.305, -2.007], [2.869, -2.065, -0.903], [2.533, -1.747, 0.482], [1.26, -0.914, 0.62], [0.505, -1.155, 1.544], [1.056, 0.168, -0.354], [-0.126, 0.772, -0.561], [-1.426, 0.429, 0.126], [-1.428, 0.865, 1.477], [-2.587, 1.138, -0.537], [-2.437, 2.54, -0.456], [3.355, -1.177, 0.918], [2.409, -2.66, 1.06], [1.914, 0.459, -0.946], [-0.168, 1.57, -1.292], [-1.588, -0.652, 0.077], [-0.799, 0.296, 1.935], [-2.627, 0.884, -1.596], [-3.515, 0.81, -0.064], [-2.312, 2.746, 0.476]]}

0.270 eV higher:
{"atoms": ["N", "C", "C", "C", "O", "C", "C", "C", "O", "C", "O", "H", "H", "H", "H", "H", "H", "H", "H", "H"],
 "positions": [[3.122, -2.309, -2.013], [2.868, -2.081, -0.884], [2.532, -1.789, 0.477], [1.298, -0.959, 0.618], [0.513, -1.146, 1.555], [1.059, 0.144, -0.366], [-0.089, 0.752, -0.549], [-1.429, 0.426, 0.109], [-1.428, 0.87, 1.479], [-2.58, 1.127, -0.504], [-2.462, 2.562, -0.456], [3.332, -1.184, 0.929], [2.429, -2.647, 1.111], [1.962, 0.414, -0.92], [-0.165, 1.584, -1.289], [-1.574, -0.663, 0.042], [-0.807, 0.286, 1.941], [-2.62, 0.875, -1.577], [-3.544, 0.78, -0.068], [-2.289, 2.725, 0.481]]}

## CC(C)C[C@@H](C(=O)O)P(C)C

Relaxed:
{"atoms": ["C", "C", "C", "C", "C", "C", "O", "O", "P", "C", "C", "H", "H", "H", "H", "H", "H", "H", "H", "H", "H", "H", "H", "H", "H", "H", "H", "H"],
 "positions": [[-1.641, 2.289, -0.454], [-1.804, 0.786, -0.647], [-2.742, 0.498, -1.813], [-0.466, 0.086, -0.887], [0.547, 0.238, 0.246], [0.044, -0.373, 1.515], [-0.548, -1.419, 1.608], [0.354, 0.371, 2.602], [2.187, -0.496, -0.276], [3.098, -0.524, 1.319], [1.781, -2.28, -0.406], [-1.052, 2.53, 0.431], [-2.614, 2.769, -0.34], [-1.148, 2.735, -1.321], [-2.247, 0.363, 0.259], [-2.879, -0.573, -1.954], [-3.721, 0.948, -1.65], [-2.335, 0.91, -2.739], [-0.654, -0.978, -1.046], [-0.016, 0.476, -1.806], [0.766, 1.289, 0.432], [0.02, -0.12, 3.364], [4.085, -0.948, 1.134], [3.229, 0.49, 1.691], [2.599, -1.121, 2.083], [1.238, -2.653, 0.463], [1.196, -2.471, -1.303], [2.723, -2.822, -0.503]]}

8.605 eV higher:
{"atoms": ["C", "C", "C", "C", "C", "C", "O", "O", "P", "C", "C", "H", "H", "H", "H", "H", "H", "H", "H", "H", "H", "H", "H", "H", "H", "H", "H", "H"],
 "positions": [[-1.554, 2.204, -0.578], [-1.762, 0.772, -0.772], [-2.742, 0.526, -1.758], [-0.559, 0.077, -0.896], [0.577, 0.233, 0.298], [-0.031, -0.546, 1.419], [-0.463, -1.385, 1.577], [0.543, 0.327, 2.59], [2.154, -0.558, -0.347], [3.103, -0.431, 1.296], [1.832, -2.307, -0.452], [-1.069, 2.485, 0.546], [-2.572, 2.841, -0.3], [-1.297, 2.833, -1.277], [-2.224, 0.35, 0.224], [-2.932, -0.517, -1.799], [-3.688, 0.898, -1.62], [-2.374, 0.936, -2.699], [-0.784, -1.099, -1.145], [0.03, 0.518, -1.802], [0.827, 1.304, 0.54], [0.034, -0.126, 3.411], [4.133, -0.969, 1.273], [3.206, 0.506, 1.602], [2.62, -1.007, 1.99], [1.126, -2.677, 0.548], [1.26, -2.5, -1.391], [2.768, -2.791, -0.491]]}

## O=C(CO)OCOc1ccccc1

Relaxed:
{"atoms": ["O", "C", "C", "O", "O", "C", "O", "C", "C", "C", "C", "C", "C", "H", "H", "H", "H", "H", "H", "H", "H", "H", "H"],
 "positions": [[-0.627, -0.731, 3.147], [-0.985, -1.239, 2.118], [-1.045, -2.727, 1.905], [-0.702, -3.413, 3.076], [-1.375, -0.566, 1.02], [-1.226, 0.855, 1.08], [0.074, 1.243, 0.801], [0.496, 1.179, -0.506], [-0.215, 0.563, -1.53], [0.315, 0.572, -2.819], [1.537, 1.172, -3.085], [2.242, 1.773, -2.045], [1.726, 1.781, -0.759], [-2.053, -2.993, 1.583], [-0.361, -2.974, 1.089], [-0.438, -2.741, 3.717], [-1.443, 1.2, 2.084], [-1.931, 1.241, 0.347], [-1.149, 0.059, -1.339], [-0.238, 0.094, -3.615], [1.941, 1.166, -4.087], [3.198, 2.241, -2.237], [2.256, 2.243, 0.06]]}

2.865 eV higher:
{"atoms": ["O", "C", "C", "O", "O", "C", "O", "C", "C", "C", "C", "C", "C", "H", "H", "H", "H", "H", "H", "H", "H", "H", "H"],
 "positions": [[-0.627, -0.731, 3.147], [-0.985, -1.239, 2.118], [-1.045, -2.727, 1.905], [-0.702, -3.413, 3.076], [-1.375, -0.566, 1.02], [-1.226, 0.855, 1.08], [0.074, 1.243, 0.801], [0.496, 1.179, -0.506], [-0.215, 0.563, -1.53], [0.48, 0.716, -2.581], [1.537, 1.172, -3.085], [2.242, 1.773, -2.045], [1.726, 1.781, -0.759], [-2.053, -2.993, 1.583], [-0.361, -2.974, 1.089], [-0.438, -2.741, 3.717], [-1.443, 1.2, 2.084], [-1.931, 1.241, 0.347], [-1.149, 0.059, -1.339], [-0.238, 0.094, -3.615], [1.941, 1.166, -4.087], [3.198, 2.241, -2.237], [2.256, 2.243, 0.06]]}

## CC(C)[C@@H]1C(=O)OC[C@@H]1c1ccccc1

2.879 eV higher:
{"atoms": ["C", "C", "C", "C", "C", "O", "O", "C", "C", "C", "C", "C", "C", "C", "C", "H", "H", "H", "H", "H", "H", "H", "H", "H", "H", "H", "H", "H", "H", "H", "H"],
 "positions": [[0.051, -1.704, 2.792], [0.32, -0.809, 1.587], [1.456, 0.158, 1.905], [-0.933, -0.034, 1.185], [-2.096, -0.872, 0.675], [-2.361, -2.018, 0.899], [-2.863, -0.115, -0.149], [-2.287, 1.193, -0.294], [-0.811, 1.04, 0.088], [0.047, 0.657, -1.094], [-0.126, -0.544, -1.788], [0.706, -0.562, -2.738], [1.634, 0.052, -3.329], [1.814, 1.249, -2.648], [1.026, 1.545, -1.541], [-0.741, -2.42, 2.591], [0.956, -2.247, 3.062], [-0.24, -1.097, 3.653], [0.619, -1.435, 0.742], [2.34, -0.393, 2.226], [1.735, 0.765, 1.045], [1.169, 0.827, 2.72], [-1.32, 0.472, 2.081], [-2.805, 1.878, 0.38], [-2.438, 1.505, -1.323], [-0.435, 1.976, 0.498], [-0.877, -1.258, -1.476], [0.513, -1.777, -3.417], [2.244, -0.183, -4.189], [2.567, 1.953, -2.975], [1.174, 2.479, -1.014]]}

Relaxed:
{"atoms": ["C", "C", "C", "C", "C", "O", "O", "C", "C", "C", "C", "C", "C", "C", "C", "H", "H", "H", "H", "H", "H", "H", "H", "H", "H", "H", "H", "H", "H", "H", "H"],
 "positions": [[0.051, -1.704, 2.792], [0.32, -0.809, 1.587], [1.456, 0.158, 1.905], [-0.933, -0.034, 1.185], [-2.096, -0.872, 0.675], [-2.361, -2.018, 0.899], [-2.863, -0.115, -0.149], [-2.287, 1.193, -0.294], [-0.811, 1.04, 0.088], [0.047, 0.657, -1.094], [-0.126, -0.544, -1.788], [0.661, -0.843, -2.895], [1.634, 0.052, -3.329], [1.814, 1.249, -2.648], [1.026, 1.545, -1.541], [-0.741, -2.42, 2.591], [0.956, -2.247, 3.062], [-0.24, -1.097, 3.653], [0.619, -1.435, 0.742], [2.34, -0.393, 2.226], [1.735, 0.765, 1.045], [1.169, 0.827, 2.72], [-1.32, 0.472, 2.081], [-2.805, 1.878, 0.38], [-2.438, 1.505, -1.323], [-0.435, 1.976, 0.498], [-0.877, -1.258, -1.476], [0.513, -1.777, -3.417], [2.244, -0.183, -4.189], [2.567, 1.953, -2.975], [1.174, 2.479, -1.014]]}